Computed bond strengths (gas phase, 298.15 K, from a machine-learned potential, ±2 kJ/mol)

**C=CC(=O)Cc1ccc(F)cc1**

bond: radicals formed, bond dissociation enthalpy (kJ/mol)
- C-C: C=C[C]=O + [CH2]c1ccc(F)cc1, 297
- C-H: C=CC(=O)[CH]c1ccc(F)cc1 + [H], 350
- C-C: [CH]=C + O=[C]Cc1ccc(F)cc1, 399
- C-C: [CH2]C(=O)C=C + Fc1cc[c]cc1, 408
- C-H: C=[C]C(=O)Cc1ccc(F)cc1 + [H], 451
- C-H: [CH]=CC(=O)Cc1ccc(F)cc1 + [H], 464
- C-H: C=CC(=O)Cc1[c]cc(F)cc1 + [H], 472
- C-H: C=CC(=O)Cc1c[c]c(F)cc1 + [H], 482
- C-F: C=CC(=O)Cc1cc[c]cc1 + [F], 529

**C=CC(=O)Cc1ccc([N+](=O)[O-])cc1**

- C-C: C=C[C]=O + [CH2]c1ccc([N+](=O)[O-])cc1, 293
- C-N: C=CC(=O)Cc1cc[c]cc1 + O=[N+][O-], 309
- C-H: C=CC(=O)[CH]c1ccc([N+](=O)[O-])cc1 + [H], 353
- C-C: [CH]=C + O=[C]Cc1ccc([N+](=O)[O-])cc1, 400
- C-C: [CH2]C(=O)C=C + O=[N+]([O-])c1cc[c]cc1, 408
- C-H: C=[C]C(=O)Cc1ccc([N+](=O)[O-])cc1 + [H], 452
- C-H: [CH]=CC(=O)Cc1ccc([N+](=O)[O-])cc1 + [H], 461
- C-H: C=CC(=O)Cc1[c]cc([N+](=O)[O-])cc1 + [H], 476
- C-H: C=CC(=O)Cc1c[c]c([N+](=O)[O-])cc1 + [H], 483

**C=CC(=O)Cc1ccccc1**

- C-C: C=C[C]=O + [CH2]c1ccccc1, 297
- C-H: C=CC(=O)[CH]c1ccccc1 + [H], 352
- C-C: [CH]=C + O=[C]Cc1ccccc1, 399
- C-C: [CH2]C(=O)C=C + [c]1ccccc1, 405
- C-H: C=[C]C(=O)Cc1ccccc1 + [H], 451
- C-H: [CH]=CC(=O)Cc1ccccc1 + [H], 463
- C-H: C=CC(=O)Cc1[c]cccc1 + [H], 471
- C-H: C=CC(=O)Cc1c[c]ccc1 + [H], 471
- C-H: C=CC(=O)Cc1cc[c]cc1 + [H], 473

**C=CC(=O)Cc1cccs1**

- C-C: C=C[C]=O + [CH2]c1cccs1, 284
- C-H: C=CC(=O)[CH]c1cccs1 + [H], 329
- C-C: [CH]=C + O=[C]Cc1cccs1, 400
- C-C: [CH2]C(=O)C=C + [c]1cccs1, 424
- C-H: C=[C]C(=O)Cc1cccs1 + [H], 450
- C-H: [CH]=CC(=O)Cc1cccs1 + [H], 462
- C-H: C=CC(=O)Cc1c[c]cs1 + [H], 483
- C-H: C=CC(=O)Cc1[c]ccs1 + [H], 483
- C-H: C=CC(=O)Cc1cc[c]s1 + [H], 492

**C=CC(=O)Cc1ccncc1**

- C-C: C=C[C]=O + [CH2]c1ccncc1, 299
- C-H: C=CC(=O)[CH]c1ccncc1 + [H], 359
- C-C: [CH]=C + O=[C]Cc1ccncc1, 400
- C-C: [CH2]C(=O)C=C + [c]1ccncc1, 403
- C-H: C=CC(=O)Cc1c[c]ncc1 + [H], 449
- C-H: C=[C]C(=O)Cc1ccncc1 + [H], 452
- C-H: [CH]=CC(=O)Cc1ccncc1 + [H], 462
- C-H: C=CC(=O)Cc1[c]cncc1 + [H], 473

**C=CC=CC(=O)CB(O)O**

- C-C: C=CC=C[C]=O + [CH2]B(O)O, 353
- C-H: C=CC=CC(=O)[CH]B(O)O + [H], 386
- C-H: C=[C]C=CC(=O)CB(O)O + [H], 407
- C-C: [CH]=CC=C + O=[C]CB(O)O, 415
- C-H: C=C[C]=CC(=O)CB(O)O + [H], 424
- C-B: [CH2]C(=O)C=CC=C + O[B]O, 430
- C-H: C=CC=[C]C(=O)CB(O)O + [H], 465
- C-H: [CH]=CC=CC(=O)CB(O)O + [H], 468
- C-C: [CH]=C + [CH]=CC(=O)CB(O)O, 490
- O-H: C=CC=CC(=O)CB([O])O + [H], 502
- B-O: C=CC=CC(=O)C[B]O + [OH], 651

**C=CC=CC(=O)CC**

- C-C: C=CC=C[C]=O + [CH2]C, 348
- C-C: [CH2]C(=O)C=CC=C + [CH3], 352
- C-H: C=CC=CC(=O)[CH]C + [H], 379
- C-C: [CH]=CC=C + CC[C]=O, 407
- C-H: C=[C]C=CC(=O)CC + [H], 408
- C-H: C=C[C]=CC(=O)CC + [H], 424
- C-H: [CH2]CC(=O)C=CC=C + [H], 425
- C-H: C=CC=[C]C(=O)CC + [H], 466
- C-H: [CH]=CC=CC(=O)CC + [H], 468
- C-C: [CH]=C + [CH]=CC(=O)CC, 486

**C=CC=CC(=O)CC=C**

- C-C: C=CC=C[C]=O + [CH2]C=C, 285
- C-H: C=C[CH]C(=O)C=CC=C + [H], 338
- C-C: [CH2]C(=O)C=CC=C + [CH]=C, 392
- C-C: [CH]=CC=C + C=CC[C]=O, 406
- C-H: C=[C]C=CC(=O)CC=C + [H], 409
- C-H: C=C[C]=CC(=O)CC=C + [H], 422
- C-H: C=[C]CC(=O)C=CC=C + [H], 451
- C-H: [CH]=CCC(=O)C=CC=C + [H], 464
- C-H: C=CC=[C]C(=O)CC=C + [H], 464
- C-H: [CH]=CC=CC(=O)CC=C + [H], 468
- C-C: [CH]=C + [CH]=CC(=O)CC=C, 486